Relaxed molecules, calculated positions (Å). Atoms in no particular order

22
C8H13N
H -1.058 1.371 -1.105
H -0.914 -1.374 -2.896
C 0.852 1.348 0.001
H -2.846 -2.539 -1.812
H -0.958 -2.105 0.558
C -2.035 -2.091 -1.247
H -2.345 -3.326 0.423
C -0.213 0.725 -0.829
H 1.663 -0.552 0.657
C -1.301 -0.987 -1.950
H 2.941 0.487 0.003
H 1.236 2.236 -0.507
C 0.487 1.707 1.469
H 2.021 0.709 2.799
H 0.183 2.729 1.683
C 1.999 0.477 0.545
N -0.180 -0.494 -1.178
C 1.911 1.265 1.871
H 2.598 2.110 1.879
H -2.012 -0.186 -2.199
H -0.265 1.018 1.853
C -1.767 -2.529 -0.020

Bonds of each atom but hydrogen, with their lengths:
C3: C8 1.487, H12 1.093, C13 1.555, C16 1.540
C6: H4 1.085, C10 1.501, C22 1.330
C8: H1 1.099, C3 1.487, N17 1.268
C10: H2 1.093, C6 1.501, N17 1.448, H20 1.100
C13: C3 1.555, H15 1.088, C18 1.544, H21 1.090
C16: C3 1.540, H9 1.088, H11 1.087, C18 1.545
N17: C8 1.268, C10 1.448
C18: C13 1.544, H14 1.087, C16 1.545, H19 1.089
C22: H5 1.081, C6 1.330, H7 1.080

Double bonds: C6=C22, C8=N17

SMILES: C=CC/N=C/C1CCC1

Atoms in the order of the SMILES: C22, C6, C10, N17, C8, C3, C16, C18, C13


22
C7H12O2S
C -2.478 -2.611 -1.101
H 1.260 -0.245 -2.348
C -2.477 -1.461 -0.431
H 1.818 -1.496 -0.157
H -0.934 -0.246 0.436
C 1.578 -0.443 -0.242
H 2.956 2.108 2.806
C -1.409 -0.415 -0.535
H 0.491 1.019 -1.378
H 2.642 0.015 1.512
H -1.665 -2.867 -1.763
O -1.967 0.837 -0.871
C 1.988 2.450 2.446
H -2.472 0.708 -1.680
S 1.817 2.128 0.682
H -3.291 -1.202 0.233
H 1.188 1.975 3.007
O -0.456 -0.822 -1.474
H -3.295 -3.309 -0.996
H 1.923 3.528 2.574
C 2.041 0.393 0.694
C 0.739 -0.044 -1.414

Bonds of each atom but hydrogen, with their lengths:
C1: C3 1.331, H11 1.079, H19 1.080
C3: C1 1.331, C8 1.499, H16 1.082
C6: H4 1.083, C21 1.338, C22 1.496
C8: C3 1.499, H5 1.094, O12 1.411, O18 1.398
O12: C8 1.411, H14 0.962
C13: H7 1.088, S15 1.801, H17 1.086, H20 1.088
S15: C13 1.801, C21 1.749
O18: C8 1.398, C22 1.427
C21: C6 1.338, H10 1.083, S15 1.749
C22: H2 1.088, C6 1.496, H9 1.092, O18 1.427

Double bonds: C1=C3, C6=C21

SMILES: C=C[C@H](O)OC/C=C\SC

Atoms in the order of the SMILES: C1, C3, C8, O12, O18, C22, C6, C21, S15, C13